Relaxed molecules: calculated positions (Å); atoms in the order of the SMILES, hydrogens last

{"atoms": ["C", "C", "O", "C", "C", "Cl", "O", "C", "C", "C", "C", "C", "C", "H", "H", "H", "H", "H", "H", "H", "H", "H", "H", "H"],
 "positions": [[-0.638, 3.047, 2.571], [-0.766, 1.625, 2.106], [-1.79, 1.18, 1.639], [0.466, 0.75, 2.276], [0.448, -0.407, 1.311], [1.713, -1.608, 1.793], [0.705, 0.106, 0.052], [0.379, -0.651, -1.05], [0.55, -0.008, -2.273], [0.24, -0.674, -3.448], [-0.242, -1.98, -3.409], [-0.401, -2.611, -2.186], [-0.088, -1.957, -0.995], [0.022, 3.583, 1.888], [-1.614, 3.523, 2.584], [-0.181, 3.087, 3.56], [1.379, 1.328, 2.137], [0.468, 0.376, 3.302], [-0.498, -0.94, 1.342], [0.922, 1.007, -2.28], [0.372, -0.17, -4.395], [-0.485, -2.498, -4.325], [-0.765, -3.628, -2.142], [-0.193, -2.479, -0.057]]}

Bonds of each atom but hydrogen, with their lengths:
C1: C2 1.502, H14 1.091, H15 1.086, H16 1.090
C2: C1 1.502, O3 1.210, C4 1.521
O3: C2 1.210
C4: C2 1.521, C5 1.507, H17 1.089, H18 1.092
C5: C4 1.507, Cl6 1.810, O7 1.384, H19 1.086
Cl6: C5 1.810
O7: C5 1.384, C8 1.376
C8: O7 1.376, C9 1.392, C13 1.388
C9: C8 1.392, C10 1.386, H20 1.081
C10: C9 1.386, C11 1.393, H21 1.081
C11: C10 1.393, C12 1.385, H22 1.080
C12: C11 1.385, C13 1.394, H23 1.081
C13: C8 1.388, C12 1.394, H24 1.079

Double bond: C2=O3
Aromatic bonds: C8:C9, C8:C13, C9:C10, C10:C11, C11:C12, C12:C13

SMILES: CC(=O)C[C@H](Cl)Oc1ccccc1


{"atoms": ["O", "C", "O", "C", "C", "C", "O", "C", "O", "C", "C", "C", "C", "C", "C", "H", "H", "H", "H", "H", "H", "H", "H", "H", "H", "H", "H", "H", "H"],
 "positions": [[1.721, -1.059, -3.612], [0.534, -1.065, -3.392], [-0.377, -1.058, -4.38], [-0.118, -1.044, -2.04], [0.866, -1.211, -0.892], [1.254, -2.67, -0.674], [1.602, -3.346, -1.864], [0.289, -0.666, 0.399], [0.115, 0.73, 0.244], [-0.409, 1.417, 1.298], [-0.596, 2.786, 1.092], [-1.119, 3.57, 2.106], [-1.461, 3.006, 3.334], [-1.272, 1.646, 3.53], [-0.748, 0.841, 2.519], [0.118, -1.056, -5.209], [-0.632, -0.084, -1.958], [-0.888, -1.819, -2.022], [1.765, -0.634, -1.124], [0.403, -3.217, -0.262], [2.066, -2.722, 0.059], [2.182, -2.773, -2.375], [-0.674, -1.141, 0.619], [0.969, -0.87, 1.232], [-0.324, 3.207, 0.136], [-1.259, 4.629, 1.938], [-1.866, 3.621, 4.124], [-1.533, 1.195, 4.477], [-0.61, -0.213, 2.696]]}

Bonds of each atom but hydrogen, with their lengths:
O1: C2 1.207
C2: O1 1.207, O3 1.344, C4 1.501
O3: C2 1.344, H16 0.966
C4: C2 1.501, C5 1.521, H17 1.092, H18 1.093
C5: C4 1.521, C6 1.525, C8 1.515, H19 1.093
C6: C5 1.525, O7 1.412, H20 1.092, H21 1.095
O7: C6 1.412, H22 0.962
C8: C5 1.515, O9 1.415, H23 1.096, H24 1.094
O9: C8 1.415, C10 1.363
C10: O9 1.363, C11 1.397, C15 1.392
C11: C10 1.397, C12 1.384, H25 1.079
C12: C11 1.384, C13 1.394, H26 1.081
C13: C12 1.394, C14 1.387, H27 1.080
C14: C13 1.387, C15 1.395, H28 1.081
C15: C10 1.392, C14 1.395, H29 1.078

Double bond: O1=C2
Aromatic bonds: C10:C11, C10:C15, C11:C12, C12:C13, C13:C14, C14:C15

SMILES: O=C(O)C[C@H](CO)COc1ccccc1


{"atoms": ["C", "C", "O", "N", "C", "C", "C", "C", "C", "O", "O", "H", "H", "H", "H", "H", "H", "H", "H", "H"],
 "positions": [[0.784, -3.425, -0.885], [0.066, -2.202, -1.392], [-0.966, -2.27, -2.035], [0.666, -1.007, -1.12], [-0.002, 0.231, -1.461], [-1.055, 0.585, -0.439], [-0.962, 1.634, 0.327], [-0.81, 2.672, 1.115], [-0.041, 2.541, 2.37], [0.541, 1.559, 2.752], [-0.056, 3.699, 3.063], [0.072, -4.054, -0.358], [1.153, -3.985, -1.743], [1.62, -3.189, -0.23], [1.374, -0.98, -0.409], [-0.469, 0.09, -2.434], [0.737, 1.025, -1.531], [-1.886, -0.101, -0.33], [-1.233, 3.638, 0.877], [0.466, 3.539, 3.86]]}

Bonds of each atom but hydrogen, with their lengths:
C1: C2 1.506, H12 1.086, H13 1.089, H14 1.088
C2: C1 1.506, O3 1.218, N4 1.365
O3: C2 1.218
N4: C2 1.365, C5 1.447, H15 1.004
C5: N4 1.447, C6 1.510, H16 1.088, H17 1.087
C6: C5 1.510, C7 1.302, H18 1.083
C7: C6 1.302, C8 1.312
C8: C7 1.312, C9 1.478, H19 1.081
C9: C8 1.478, O10 1.204, O11 1.350
O10: C9 1.204
O11: C9 1.350, H20 0.966

Double bonds: C2=O3, C6=C7, C7=C8, C9=O10

SMILES: CC(=O)NCC=C=CC(=O)O